Enthalpies of homolysis (computed, gas phase, 298.15 K, ±0.4 kcal/mol):

**ClC1CCCOC1**

bond: radicals formed | enthalpy of homolysis (kcal/mol)
C-H: ClC1C[CH]COC1 + hydrogen atom ([H]) | 100.4
C-H: ClC1[CH]CCOC1 + hydrogen atom ([H]) | 99.6
C-H: Cl[C]1CCCOC1 + hydrogen atom ([H]) | 98.0
C-H: ClC1CC[CH]OC1 + hydrogen atom ([H]) | 96.7
C-H: ClC1[CH]OCCC1 + hydrogen atom ([H]) | 94.6
C-Cl: chlorine atom ([Cl]) + [CH]1CCCOC1 | 86.8

**ClC1CCCOCNC1**

C-H: ClC1CC[CH]OCNC1 + hydrogen atom ([H]) | 97.6
C-H: ClC1[CH]CCOCNC1 + hydrogen atom ([H]) | 96.3
C-H: ClC1C[CH]COCNC1 + hydrogen atom ([H]) | 95.7
N-H: ClC1CCCOC[N]C1 + hydrogen atom ([H]) | 94.7
C-H: Cl[C]1CCCOCNC1 + hydrogen atom ([H]) | 93.4
C-H: ClC1[CH]NCOCCC1 + hydrogen atom ([H]) | 92.7
C-H: ClC1CCCO[CH]NC1 + hydrogen atom ([H]) | 92.3
C-Cl: chlorine atom ([Cl]) + [CH]1CCCOCNC1 | 82.5

**ClC1CCCS1**

C-H: ClC1[CH]CCS1 + hydrogen atom ([H]) | 99.0
C-H: ClC1C[CH]CS1 + hydrogen atom ([H]) | 98.7
C-H: ClC1CC[CH]S1 + hydrogen atom ([H]) | 92.2
C-H: Cl[C]1CCCS1 + hydrogen atom ([H]) | 92.2
C-Cl: chlorine atom ([Cl]) + [CH]1CCCS1 | 76.3

**ClC1CCCSC1**

C-H: ClC1[CH]CCSC1 + hydrogen atom ([H]) | 100.4
C-H: ClC1C[CH]CSC1 + hydrogen atom ([H]) | 98.2
C-H: Cl[C]1CCCSC1 + hydrogen atom ([H]) | 96.8
C-H: ClC1CC[CH]SC1 + hydrogen atom ([H]) | 95.3
C-H: ClC1[CH]SCCC1 + hydrogen atom ([H]) | 92.9
C-Cl: chlorine atom ([Cl]) + [CH]1CCCSC1 | 85.2